# Acidities, calculated (isolated molecules, 298.15 K, machine-learned potential, ±0.03 eV)

## COC=NOC(C)=O

ion formed	atom	deprotonation enthalpy (eV)
[CH2-]C(=O)ON=COC	C	15.991

## COCC(=O)ON=CO

ion formed	atom	deprotonation enthalpy (eV)
COCC(=O)ON=C[O-]	O	14.374
CO[CH-]C(=O)ON=CO	C	15.714

## COCC=NOC(=O)Cc1ccc([N+](=O)[O-])cc1

ion formed	atom	deprotonation enthalpy (eV)
COCC=NOC(=O)[CH-]c1ccc([N+](=O)[O-])cc1	C	14.383

## COCCC(=O)ON=CS

ion formed	atom	deprotonation enthalpy (eV)
COCCC(=O)ON=C[S-]	S	14.198
COC[CH-]C(=O)ON=CS	C	15.502

## COCCC(=O)ON=Cc1ccc(C)cc1

ion formed	atom	deprotonation enthalpy (eV)
COC[CH-]C(=O)ON=Cc1ccc(C)cc1	C	15.517

## COCCC(=O)ON=Cc1ccc([N+](=O)[O-])cc1

ion formed	atom	deprotonation enthalpy (eV)
COC[CH-]C(=O)ON=Cc1ccc([N+](=O)[O-])cc1	C	15.127

## COc1ccc(C=NOC(=O)CC(F)(F)F)cc1

ion formed	atom	deprotonation enthalpy (eV)
COc1ccc(C=NOC(=O)[CH-]C(F)(F)F)cc1	C	15.059

## COc1ccc(CC(=O)ON=CC(F)(F)F)cc1

ion formed	atom	deprotonation enthalpy (eV)
COc1ccc([CH-]C(=O)ON=CC(F)(F)F)cc1	C	14.857